# Bond dissociation enthalpy by substituent (calculated, gas phase, 298.15 K, machine-learned potential, ±0.5 kcal/mol)

| substituent | molecule | product | bond dissociation enthalpy (kcal/mol) |
| --- | --- | --- | --- |
| tert-butyl | C=COC(C=C)C(C)(C)C | C=[C]OC(C=C)C(C)(C)C + [H] | 108.5 |
| 4-chlorophenyl | C=COC(C=C)c1ccc(Cl)cc1 | C=[C]OC(C=C)c1ccc(Cl)cc1 + [H] | 109.8 |
| cyclopropyl | C=COC(C=C)C1CC1 | C=[C]OC(C=C)C1CC1 + [H] | 108.8 |
| isopropyl | C=COC(C=C)C(C)C | C=[C]OC(C=C)C(C)C + [H] | 108.6 |
| 4-(trifluoromethyl)phenyl | C=COC(C=C)c1ccc(C(F)(F)F)cc1 | C=[C]OC(C=C)c1ccc(C(F)(F)F)cc1 + [H] | 109.9 |
| H | C=CCOC=C | C=[C]OCC=C + [H] | 110.0 |
| 4-methylphenyl | C=COC(C=C)c1ccc(C)cc1 | C=[C]OC(C=C)c1ccc(C)cc1 + [H] | 109.6 |
| vinyl | C=COC(C=C)C=C | C=[C]OC(C=C)C=C + [H] | 108.8 |
| nitro | C=COC(C=C)[N+](=O)[O-] | C=[C]OC(C=C)[N+](=O)[O-] + [H] | 110.9 |
| carboxy | C=COC(C=C)C(=O)O | C=[C]OC(C=C)C(=O)O + [H] | 110.4 |
| hydroxymethyl | C=COC(C=C)CO | C=[C]OC(C=C)CO + [H] | 109.4 |
| methoxy | C=COC(C=C)OC | C=[C]OC(C=C)OC + [H] | 110.0 |
| amino | C=COC(N)C=C | C=[C]OC(N)C=C + [H] | 107.7 |
| acetyl | C=COC(C=C)C(C)=O | C=[C]OC(C=C)C(C)=O + [H] | 110.5 |
| cyclobutyl | C=COC(C=C)C1CCC1 | C=[C]OC(C=C)C1CCC1 + [H] | 108.7 |
| cyanomethyl | C=COC(C=C)CC#N | C=[C]OC(C=C)CC#N + [H] | 109.2 |
| methyl | C=COC(C)C=C | C=[C]OC(C)C=C + [H] | 108.8 |
| 4-aminophenyl | C=COC(C=C)c1ccc(N)cc1 | C=[C]OC(C=C)c1ccc(N)cc1 + [H] | 109.5 |
| cyano | C=COC(C#N)C=C | C=[C]OC(C#N)C=C + [H] | 110.9 |
| mercapto | C=COC(S)C=C | C=[C]OC(S)C=C + [H] | 109.6 |